# Computed reaction enthalpies from bond strengths (isolated molecules, 298.15 K, bond dissociation enthalpies in kJ/mol, ±2 kJ/mol)

CC(C)CC(N)CN(C)C + N (ammonia) -> CN(C)CC(N)N + CC(C)C (isobutane)
Broken: C-C in CC(C)CC(N)CN(C)C 340, N-H in N (ammonia) 449
Formed: C-N in CN(C)CC(N)N 342, C-H in CC(C)C (isobutane) 426
ΔH = 789 - 768 = 21 kJ/mol